Calculated positions (Å) and forces (eV/Å, ±0.009), a distorted molecule. Atoms in the order of the SMILES, hydrogens last

**CN(C)C[C@H](C#N)C1CCC1**

Energy above the relaxed shape: 9.60 eV

| atom | x (Å) | y (Å) | z (Å) | Fx (eV/Å) | Fy (eV/Å) | Fz (eV/Å) |
| --- | --- | --- | --- | --- | --- | --- |
| C1 | -2.58 | -1.47 | 0.54 | -4.93 | 4.05 | 3.43 |
| N2 | -1.86 | -0.67 | -0.32 | 8.53 | -2.29 | 11.72 |
| C3 | -2.31 | -0.31 | -1.40 | -3.30 | 4.74 | -12.52 |
| C4 | -0.42 | -1.29 | -0.21 | -2.87 | 1.05 | -7.09 |
| C5 | 0.57 | -0.24 | -0.72 | 1.52 | -5.37 | -5.34 |
| C6 | 1.88 | -1.07 | -0.98 | -7.96 | 5.85 | -0.03 |
| N7 | 2.68 | -1.80 | -0.82 | 6.74 | -5.59 | 0.80 |
| C8 | 0.93 | 0.82 | 0.16 | -3.02 | 5.08 | -0.29 |
| C9 | 2.20 | 1.83 | -0.02 | -12.95 | 11.23 | 0.69 |
| C10 | 2.07 | 2.08 | 1.36 | 7.46 | -2.35 | 5.27 |
| C11 | 1.58 | 0.70 | 1.65 | -5.52 | -0.40 | -2.47 |
| H12 | -2.14 | -1.54 | 1.54 | -0.01 | -0.14 | -0.36 |
| H13 | -2.92 | -2.35 | 0.18 | -0.66 | -3.49 | -1.40 |
| H14 | -3.69 | -0.87 | 0.72 | 2.67 | -1.49 | -0.21 |
| H15 | -3.28 | 0.33 | -1.37 | 1.28 | -1.55 | 0.07 |
| H16 | -1.65 | 0.38 | -2.12 | -0.82 | -0.69 | 2.14 |
| H17 | -2.33 | -1.13 | -2.16 | -1.24 | -0.43 | -0.28 |
| H18 | -0.55 | -2.17 | -1.04 | 0.90 | 1.67 | 1.59 |
| H19 | -0.04 | -1.75 | 0.60 | 0.08 | -1.27 | 3.84 |
| H20 | 0.14 | -0.25 | -1.87 | 1.23 | 1.86 | 2.61 |
| H21 | -0.24 | 1.44 | 0.09 | 3.35 | -1.09 | 1.06 |
| H22 | 2.65 | 1.27 | -0.51 | 9.54 | -8.43 | -6.73 |
| H23 | 1.90 | 2.81 | -0.66 | 0.94 | -2.22 | 0.88 |
| H24 | 1.61 | 2.91 | 1.85 | -0.42 | 0.43 | -0.43 |
| H25 | 3.19 | 1.89 | 1.78 | -1.88 | 1.89 | -0.09 |
| H26 | 2.17 | -0.18 | 1.56 | 0.93 | -0.38 | 0.85 |
| H27 | 0.57 | 0.66 | 2.02 | 0.40 | -0.69 | 2.27 |